## Calculated enthalpies of isomers (gas phase, 298.15 K, from a machine-learned potential, ±1.4 kJ/mol)

### C5H12OS

isomer: ΔH relative to the lowest isomer listed (kJ/mol)
CO[C@@H](C)CSC: 52.9
CCCC[S@@](C)=O: 61.3
CSCCCCO: 26.0
CSC(C)(C)CO: 0.0
COC[C@@H](C)SC: 57.2

### C12H20N4O6S2

CO[C@@H]1COC[C@@H](C(C)=O)[C@H]1S[C@@H](n1nc(C)c(O)n1)S(N)(=O)=O: 0.0
CO[C@@H]1COC[C@@H](C(C)=O)[C@H]1S[C@H](n1nc(C)c(O)n1)S(N)(=O)=O: 5.2